A distorted molecule, computed positions (Å) and forces (meV/Å, ±9). Atoms in the order of the SMILES, hydrogens last

# O=C[C@H](/C=C\CC(=O)O)[N+](=O)[O-]

Energy above the relaxed shape: 369 meV

Positions:
O1 1.446 1.360 -1.803
C2 2.041 0.873 -0.936
C3 1.541 -0.385 -0.161
C4 0.719 0.067 1.008
C5 -0.567 0.346 0.943
C6 -1.428 0.329 -0.279
C7 -2.881 0.065 0.070
O8 -3.390 0.142 1.109
O9 -3.562 -0.187 -1.120
N10 2.691 -1.186 0.300
O11 2.779 -2.361 -0.119
O12 3.497 -0.630 1.086
H13 2.971 1.291 -0.567
H14 0.998 -1.010 -0.837
H15 1.277 0.140 1.966
H16 -1.079 0.663 1.846
H17 -1.420 1.250 -0.818
H18 -1.106 -0.434 -0.970
H19 -4.489 -0.338 -0.800

Forces:
O1 -2246 1343 -2856
C2 1747 -1870 2911
C3 103 756 -238
C4 1368 -367 1002
C5 -1046 682 142
C6 -146 -1009 828
C7 1435 109 -4312
O8 -1496 -10 2946
O9 -867 -181 1814
N10 1400 -1014 705
O11 -27 1893 657
O12 -1247 -873 -1319
H13 606 122 341
H14 -341 -320 -391
H15 -533 20 -801
H16 146 -54 -27
H17 152 786 -362
H18 53 -190 -363
H19 937 178 -675